Calculated enthalpies of isomers (gas phase, 298.15 K)

C6H8N2O (±0.008 eV)

{"isomer": "C=C(C)/C(CC#N)=N/O", "relative_enthalpy_ev": 0.000}
{"isomer": "C=C(C)/C(CC#N)=N\\O", "relative_enthalpy_ev": 0.144}

C8H16F3NO2Si (±0.011 eV)

{"isomer": "CO/C(COC(F)(F)F)=N/C[Si](C)(C)C", "relative_enthalpy_ev": 0.000}
{"isomer": "CO/C(COC(F)(F)F)=N\\C[Si](C)(C)C", "relative_enthalpy_ev": 0.124}

C21H23NO (±0.04 eV)

{"isomer": "O=Cc1cc(/N=C/[C@@H]2CC[C@@H]3CCCC[C@H]32)cc2ccccc12", "relative_enthalpy_ev": 0.000}
{"isomer": "CC(=O)[C@@H]1N[C@@H]2CCC[C@@H]2[C@H]1/C=C\\c1ccc2ccccc2c1", "relative_enthalpy_ev": 0.136}

C8H15NO2 (±0.009 eV)

{"isomer": "NC[C@@H]1CCC[C@H](C(=O)O)C1", "relative_enthalpy_ev": 0.000}
{"isomer": "NC[C@@H]1CCC[C@@H](C(=O)O)C1", "relative_enthalpy_ev": 0.021}

C9H12O3S (±0.02 eV)

{"isomer": "CC(=O)O[C@@H](CO)Cc1cccs1", "relative_enthalpy_ev": 0.000}
{"isomer": "CCCOC(=O)OCc1cccs1", "relative_enthalpy_ev": 0.020}
{"isomer": "COC(=O)[C@@H](CO)Cc1cccs1", "relative_enthalpy_ev": 0.159}
{"isomer": "COC(=O)C[C@@H](CO)c1cccs1", "relative_enthalpy_ev": 0.197}
{"isomer": "C[S@@](=O)C[C@H](CC=O)c1ccco1", "relative_enthalpy_ev": 1.715}

C11H12N6 (±0.03 eV)

{"isomer": "c1cc(NC[C@@H]2CNc3ncnnc32)ccn1", "relative_enthalpy_ev": 0.000}
{"isomer": "Cc1[nH]c(NCc2cnn[nH]2)c2ccncc12", "relative_enthalpy_ev": 0.343}
{"isomer": "CC(C)(C)c1cnc(C#Cc2nnn[nH]2)cn1", "relative_enthalpy_ev": 1.927}
{"isomer": "C#Cn1cc(CCCc2ncc(C)nn2)nn1", "relative_enthalpy_ev": 3.006}

C13H14O3 (±0.011 eV)

{"isomer": "COC(=O)[C@@H](C=O)/C=C/Cc1ccccc1", "relative_enthalpy_ev": 0.000}
{"isomer": "COC(=O)[C@@H](C=O)/C=C\\Cc1ccccc1", "relative_enthalpy_ev": 0.054}

C12H11F3O3 (±0.012 eV)

{"isomer": "COc1ccc(/C=C/C(=O)OCC(F)(F)F)cc1", "relative_enthalpy_ev": 0.000}
{"isomer": "COc1ccc(/C=C\\C(=O)OCC(F)(F)F)cc1", "relative_enthalpy_ev": 0.218}